## Reaction thermochemistry, computed (gas phase, 298.15 K, ±0.6 kcal/mol)

reaction,ΔH (kcal/mol),Gibbs energy of reaction (kcal/mol)
Nc1cnc(Cl)nc1 + ClCl (chlorine) = Nc1cnc(Cl)nc1Cl + Cl (hydrogen chloride),-31.6,-30.9
Nc1cnc(Cl)nc1 + O[N+](=O)[O-] (nitric acid) = Nc1cnc(Cl)nc1[N+](=O)[O-] + O (water),-27.9,-26.4
Sc1nc(Br)c[nH]1 + O[N+](=O)[O-] (nitric acid) = O=[N+]([O-])c1[nH]c(S)nc1Br + O (water),-25.7,-23.8
Sc1nc(Br)c[nH]1 + ClCl (chlorine) = Sc1nc(Br)c(Cl)[nH]1 + Cl (hydrogen chloride),-25.1,-24.7
Sc1nc(Br)c[nH]1 + Cl (hydrogen chloride) = Sc1nc(Cl)c[nH]1 + Br (hydrogen bromide),0.9,0.9
O=NOCCC(=O)O + CO (methanol) = COC(=O)CCON=O + O (water),-5.1,-3.8
O=NOCCC(=O)O + ClCl (chlorine) = O=NOC(Cl)CC(=O)O + Cl (hydrogen chloride),-30.4,-29.9
O=NOCCC(=O)O + CN (methylamine) = CNC(=O)CCON=O + O (water),-6.7,-6.4
O=NOCCC(=O)O = CCON=O + O=C=O (carbon dioxide),-7.8,-18.6